## Bond dissociation enthalpies (calculated, gas phase, 298.15 K, machine-learned potential, ±0.5 kcal/mol)

### SN1CCN(S)CC1

bond: radicals formed | bond dissociation enthalpy (kcal/mol)
- N-S: [SH] + SN1CC[N]CC1 | 63.3
- S-H: [S]N1CCN(S)CC1 + [H] | 71.0
- C-H: SN1[CH]CN(S)CC1 + [H] | 94.8

### c1ccc(CN2CCN(C3CC3)CC2)cc1

- C-N: [CH2]c1ccccc1 + C1CN(C2CC2)CC[N]1 | 70.1
- C-H: [CH](c1ccccc1)N1CCN(C2CC2)CC1 + [H] | 84.6
- C-N: c1ccc(CN2CC[N]CC2)cc1 + [CH]1CC1 | 92.3
- C-H: [CH]1CN(C2CC2)CCN1Cc1ccccc1 + [H] | 93.3
- C-H: [CH]1CN(Cc2ccccc2)CCN1C1CC1 + [H] | 95.5
- C-C: [c]1ccccc1 + [CH2]N1CCN(C2CC2)CC1 | 95.6
- C-H: c1ccc(CN2CCN([C]3CC3)CC2)cc1 + [H] | 99.7
- C-H: [CH]1CC1N1CCN(Cc2ccccc2)CC1 + [H] | 110.0
- C-H: [c]1cccc(CN2CCN(C3CC3)CC2)c1 + [H] | 112.5
- C-H: [c]1ccccc1CN1CCN(C2CC2)CC1 + [H] | 112.7
- C-H: [c]1ccc(CN2CCN(C3CC3)CC2)cc1 + [H] | 112.7